Calculated bond dissociation enthalpies of CC(C)(C)C(CN)NC(=O)c1ccccc1 (gas phase, 298.15 K, ±0.6 kcal/mol)

bond	radicals formed	bond dissociation enthalpy (kcal/mol)
C-C	methyl radical ([CH3]) + C[C](C)C(CN)NC(=O)c1ccccc1	85.7
C-C	tert-butyl radical (C[C](C)C) + NC[CH]NC(=O)c1ccccc1	77.3
C-C	CC(C)(C)[CH]NC(=O)c1ccccc1 + [CH2]N	76.1
C-N	[CH2]C(NC(=O)c1ccccc1)C(C)(C)C + amino radical ([NH2])	86.1
C-N	CC(C)(C)[CH]CN + [NH]C(=O)c1ccccc1	96.3
C-N	CC(C)(C)C([NH])CN + O=[C]c1ccccc1	96.3
C-C	CC(C)(C)C(CN)N[C]=O + phenyl radical ([c]1ccccc1)	101.1
C-H	[CH2]C(C)(C)C(CN)NC(=O)c1ccccc1 + hydrogen atom ([H])	101.4
C-H	CC(C)(C)[C](CN)NC(=O)c1ccccc1 + hydrogen atom ([H])	94.5
C-H	CC(C)(C)C([CH]N)NC(=O)c1ccccc1 + hydrogen atom ([H])	90.8
N-H	CC(C)(C)C(C[NH])NC(=O)c1ccccc1 + hydrogen atom ([H])	99.0
N-H	CC(C)(C)C(CN)[N]C(=O)c1ccccc1 + hydrogen atom ([H])	105.2
C-H	CC(C)(C)C(CN)NC(=O)c1[c]cccc1 + hydrogen atom ([H])	112.6
C-H	CC(C)(C)C(CN)NC(=O)c1c[c]ccc1 + hydrogen atom ([H])	112.6
C-H	CC(C)(C)C(CN)NC(=O)c1cc[c]cc1 + hydrogen atom ([H])	112.7